**Reaction enthalpies from bond strengths (computed, gas phase, 298.15 K, bond dissociation enthalpies in kcal/mol, from a machine-learned potential, ±0.5 kcal/mol)**

O=C(NCS)OC[N+](=O)[O-] + Br → O=C(NCS)OCBr + O=[NH+][O-]; broken C-N in O=C(NCS)OC[N+](=O)[O-] 59.3, Br-H in Br 87.2; formed C-Br in O=C(NCS)OCBr 68.5, N-H in O=[NH+][O-] 70.4; ΔH 146.5 - 138.9 = 7.6 kcal/mol